## Calculated geometry and vibrations (isolated molecules, Å, at the energy minimum)

### C(=C/[C@@H]1OCC[C@H]2[C@@H]3SCCC[C@]123)/c1cccc2cnccc12, C20H21NOS

44
C(=C/[C@@H]1OCC[C@H]2[C@@H]3SCCC[C@]123)/c1cccc2cnccc12 C20H21NOS
C 1.265 0.784 -1.234
C 0.911 -0.485 -0.993
C 0.415 -1.013 0.330
O 1.483 -1.524 1.130
C 2.105 -2.654 0.531
C 1.187 -3.869 0.529
C -0.262 -3.495 0.280
C -1.035 -2.820 1.391
S -2.696 -3.328 1.793
C -3.650 -2.315 0.643
C -3.072 -2.368 -0.760
C -1.749 -1.617 -0.843
C -0.682 -2.052 0.143
C 1.301 1.887 -0.260
C 1.821 1.713 1.006
C 1.895 2.780 1.927
C 1.457 4.030 1.577
C 0.919 4.248 0.288
C 0.444 5.523 -0.114
N -0.080 5.788 -1.287
C -0.171 4.753 -2.164
C 0.254 3.478 -1.896
C 0.832 3.183 -0.638
H 1.557 1.038 -2.247
H 0.958 -1.184 -1.820
H 0.011 -0.182 0.910
H 3.004 -2.842 1.114
H 2.414 -2.403 -0.488
H 1.260 -4.390 1.485
H 1.528 -4.563 -0.240
H -0.846 -4.210 -0.286
H -0.450 -2.562 2.264
H -3.693 -1.285 0.999
H -4.656 -2.729 0.676
H -2.952 -3.411 -1.062
H -3.772 -1.908 -1.460
H -1.952 -0.556 -0.663
H -1.352 -1.684 -1.858
H 2.196 0.738 1.290
H 2.310 2.602 2.909
H 1.516 4.857 2.272
H 0.511 6.347 0.589
H -0.615 4.993 -3.120
H 0.130 2.706 -2.641

Vibrational wavenumbers, cm⁻¹: 16, 36, 43, 68, 94, 111, 122, 141, 178, 193, 222, 248, 272, 288, 302, 331, 346, 379, 391, 419, 436, 448, 468, 479, 486, 506, 518, 559, 592, 616, 636, 661, 685, 697, 755, 771, 776, 781, 809, 811, 818, 837, 850, 854, 881, 895, 912, 927, 945, 948, 964, 972, 991, 1005, 1012, 1017, 1026, 1046, 1052, 1058, 1062, 1071, 1080, 1110, 1112, 1136, 1139, 1162, 1172, 1201, 1208, 1211, 1232, 1240, 1271, 1280, 1284, 1292, 1296, 1303, 1318, 1322, 1334, 1358, 1367, 1376, 1383, 1397, 1406, 1412, 1416, 1440, 1451, 1466, 1476, 1488, 1493, 1494, 1496, 1519, 1529, 1617, 1631, 1661, 1684, 3007, 3029, 3035, 3040, 3041, 3060, 3065, 3083, 3083, 3108, 3113, 3140, 3146, 3150, 3157, 3162, 3179, 3183, 3189, 3204, 3207
Zero-point energy: 230.8 kcal/mol
Entropy at 298.15 K (vibrations below 60 cm^-1 counted as 60): 584.0 J/(mol K)
Rotational constants (GHz): 0.449, 0.128, 0.116

### C(=C/[C@@H]1OCC[C@@H]2NCCC[C@H]21)/c1ccnnc1, C14H19N3O

37
C(=C/[C@@H]1OCC[C@@H]2NCCC[C@H]21)/c1ccnnc1 C14H19N3O
C 1.660 -1.016 -2.061
C 0.472 -1.198 -1.473
C 0.107 -0.781 -0.081
O 0.244 -1.930 0.749
C -0.024 -1.633 2.114
C -1.442 -1.127 2.311
C -1.668 0.096 1.444
N -3.016 0.623 1.608
C -3.242 1.795 0.765
C -2.916 1.567 -0.709
C -1.500 1.022 -0.873
C -1.311 -0.222 -0.011
C 2.850 -0.426 -1.433
C 3.701 0.416 -2.126
C 4.793 0.938 -1.440
N 5.071 0.666 -0.168
N 4.282 -0.179 0.497
C 3.223 -0.705 -0.109
H 1.775 -1.310 -3.098
H -0.319 -1.669 -2.047
H 0.800 -0.003 0.270
H 0.152 -2.557 2.660
H 0.693 -0.880 2.467
H -2.148 -1.913 2.029
H -1.613 -0.880 3.359
H -0.985 0.887 1.782
H -3.684 -0.101 1.364
H -4.276 2.113 0.887
H -2.610 2.598 1.153
H -3.629 0.850 -1.127
H -3.034 2.498 -1.266
H -0.777 1.782 -0.556
H -1.290 0.804 -1.921
H -1.991 -1.011 -0.360
H 3.520 0.677 -3.160
H 5.485 1.615 -1.922
H 2.648 -1.405 0.484

Vibrational wavenumbers, cm⁻¹: 24, 42, 59, 89, 131, 147, 163, 205, 242, 279, 316, 344, 362, 382, 396, 406, 424, 443, 478, 504, 531, 560, 578, 607, 670, 714, 750, 774, 780, 833, 847, 869, 880, 887, 902, 929, 942, 985, 994, 996, 997, 1010, 1019, 1025, 1067, 1074, 1091, 1105, 1117, 1126, 1144, 1155, 1162, 1173, 1181, 1201, 1221, 1231, 1253, 1263, 1280, 1286, 1314, 1315, 1326, 1351, 1354, 1372, 1378, 1383, 1392, 1394, 1397, 1407, 1413, 1448, 1482, 1484, 1485, 1490, 1498, 1502, 1508, 1581, 1628, 1699, 2969, 2976, 2983, 2995, 3012, 3020, 3027, 3033, 3071, 3076, 3092, 3094, 3114, 3147, 3167, 3183, 3186, 3199, 3490
Zero-point energy: 200.3 kcal/mol
Entropy at 298.15 K (vibrations below 60 cm^-1 counted as 60): 512.6 J/(mol K)
Rotational constants (GHz): 0.786, 0.233, 0.212

### C(=C/[C@@H]1OCC[C@H]2NCCC[C@H]12)/c1ccnnc1, C14H19N3O

37
C(=C/[C@@H]1OCC[C@H]2NCCC[C@H]12)/c1ccnnc1 C14H19N3O
C -2.532 0.030 -0.219
C -1.235 0.158 -0.534
C -0.093 0.176 0.450
O 0.095 1.471 1.030
C 0.545 2.438 0.088
C 1.884 2.050 -0.514
C 1.794 0.677 -1.154
N 3.087 0.268 -1.690
C 3.042 -1.079 -2.254
C 2.498 -2.134 -1.294
C 1.133 -1.715 -0.756
C 1.224 -0.322 -0.143
C -3.117 -0.097 1.120
C -2.603 0.455 2.281
C -3.301 0.214 3.463
N -4.424 -0.492 3.544
N -4.941 -1.007 2.425
C -4.316 -0.812 1.273
H -3.247 -0.024 -1.033
H -0.995 0.225 -1.588
H -0.356 -0.462 1.296
H 0.615 3.372 0.639
H -0.204 2.565 -0.701
H 2.637 2.027 0.280
H 2.197 2.791 -1.251
H 1.114 0.735 -2.014
H 3.771 0.294 -0.941
H 2.406 -1.037 -3.143
H 4.044 -1.342 -2.590
H 2.433 -3.100 -1.798
H 3.196 -2.251 -0.460
H 0.769 -2.433 -0.018
H 0.409 -1.709 -1.577
H 1.934 -0.359 0.693
H -1.715 1.072 2.275
H -2.949 0.614 4.404
H -4.800 -1.256 0.412

Vibrational wavenumbers, cm⁻¹: 27, 60, 69, 97, 124, 158, 166, 204, 234, 289, 315, 332, 367, 385, 387, 404, 428, 441, 484, 496, 548, 563, 608, 663, 678, 739, 752, 768, 782, 822, 845, 868, 881, 895, 900, 908, 946, 955, 974, 1002, 1006, 1010, 1020, 1024, 1037, 1069, 1070, 1112, 1120, 1132, 1141, 1149, 1167, 1179, 1181, 1206, 1224, 1234, 1254, 1268, 1292, 1300, 1316, 1319, 1325, 1343, 1353, 1369, 1377, 1384, 1392, 1394, 1405, 1407, 1412, 1456, 1482, 1484, 1484, 1490, 1500, 1502, 1514, 1585, 1629, 1684, 2990, 3003, 3004, 3020, 3022, 3026, 3030, 3054, 3068, 3078, 3092, 3093, 3113, 3146, 3169, 3171, 3190, 3207, 3486
Zero-point energy: 200.6 kcal/mol
Entropy at 298.15 K (vibrations below 60 cm^-1 counted as 60): 510.0 J/(mol K)
Rotational constants (GHz): 0.982, 0.209, 0.190

### C(=C/N(Cc1ccccn1)[C@@H]1CCCO1)/[C@H]1CS[C@@H]2CC[C@H]12, C18H24N2OS

46
C(=C/N(Cc1ccccn1)[C@@H]1CCCO1)/[C@H]1CS[C@@H]2CC[C@H]12 C18H24N2OS
C 0.369 -2.032 -1.158
C 0.151 -2.140 0.164
N 0.099 -1.159 1.154
C 0.897 0.044 1.017
C 0.130 1.283 0.616
C -1.246 1.282 0.415
C -1.865 2.463 0.024
C -1.087 3.599 -0.150
C 0.281 3.501 0.081
N 0.888 2.375 0.457
C -0.056 -1.647 2.493
C -0.595 -0.609 3.501
C 0.506 -0.489 4.557
C 1.220 -1.823 4.409
O 1.206 -2.079 3.013
C 0.561 -0.819 -2.015
C 1.981 -0.658 -2.563
S 1.880 0.642 -3.835
C 0.134 0.289 -4.172
C -0.982 1.195 -3.591
C -1.681 -0.085 -3.066
C -0.349 -0.846 -3.247
H 0.364 -2.976 -1.692
H -0.037 -3.133 0.552
H 1.692 -0.120 0.288
H 1.405 0.246 1.961
H -1.802 0.365 0.551
H -2.932 2.492 -0.148
H -1.521 4.538 -0.460
H 0.921 4.364 -0.046
H -0.724 -2.509 2.440
H -0.824 0.337 3.016
H -1.517 -0.984 3.944
H 0.120 -0.322 5.560
H 1.191 0.322 4.313
H 0.687 -2.614 4.948
H 2.258 -1.815 4.733
H 0.325 0.089 -1.461
H 2.688 -0.345 -1.796
H 2.336 -1.590 -3.004
H -0.011 0.084 -5.230
H -1.533 1.807 -4.302
H -0.608 1.826 -2.788
H -2.448 -0.439 -3.753
H -2.087 -0.059 -2.056
H -0.387 -1.848 -3.676

Vibrational wavenumbers, cm⁻¹: 15, 27, 40, 47, 60, 66, 74, 82, 138, 156, 166, 183, 191, 221, 262, 297, 327, 330, 366, 393, 410, 444, 462, 470, 488, 532, 549, 599, 619, 640, 645, 697, 721, 734, 737, 743, 762, 768, 807, 829, 851, 854, 893, 907, 911, 923, 937, 949, 951, 953, 955, 968, 979, 985, 1004, 1010, 1015, 1029, 1044, 1065, 1071, 1077, 1091, 1095, 1102, 1112, 1127, 1158, 1160, 1175, 1191, 1208, 1213, 1223, 1235, 1242, 1244, 1257, 1271, 1272, 1279, 1286, 1289, 1300, 1306, 1316, 1324, 1329, 1334, 1348, 1364, 1379, 1384, 1392, 1456, 1462, 1472, 1483, 1484, 1489, 1496, 1501, 1505, 1512, 1530, 1620, 1639, 1704, 2998, 3041, 3049, 3059, 3060, 3066, 3066, 3071, 3075, 3096, 3097, 3101, 3115, 3116, 3118, 3123, 3134, 3135, 3145, 3174, 3175, 3186, 3202, 3211
Zero-point energy: 247.9 kcal/mol
Entropy at 298.15 K (vibrations below 60 cm^-1 counted as 60): 614.7 J/(mol K)
Rotational constants (GHz): 0.412, 0.184, 0.153